## Conformers of CC(=O)CC(=N)c1ccco1, computed (gas phase, atoms numbered as in the SMILES, hydrogens last, machine-learned potential, ±0.1 kcal/mol)

{"conformer": "1", "shape": "C1-C2-C4-C5 -76°; C2-C4-C5-N6 103°; C4-C5-C7-C8 5°", "energy_above_the_lowest_kcal_per_mol": 0.00}
{"conformer": "2", "shape": "C1-C2-C4-C5 66°; C2-C4-C5-N6 -109°; C4-C5-C7-C8 -2°", "energy_above_the_lowest_kcal_per_mol": 0.04}
{"conformer": "3", "shape": "C1-C2-C4-C5 -175°; C2-C4-C5-N6 -111°; C4-C5-C7-C8 -172°", "energy_above_the_lowest_kcal_per_mol": 2.66}
{"conformer": "4", "shape": "C1-C2-C4-C5 -65°; C2-C4-C5-N6 -83°; C4-C5-C7-C8 -174°", "energy_above_the_lowest_kcal_per_mol": 2.76}
{"conformer": "5", "shape": "C1-C2-C4-C5 34°; C2-C4-C5-N6 -115°; C4-C5-C7-C8 -178°", "energy_above_the_lowest_kcal_per_mol": 2.95}